# Reaction enthalpies from bond strengths, calculated (gas phase, 298.15 K, bond dissociation enthalpies in kJ/mol, ±2 kJ/mol)

ClCCCCCCl + hydrogen peroxide (OO) -> water (O) + OC(CCl)CCCCl; broken H-C in ClCCCCCCl 409.4, O-O in hydrogen peroxide (OO) 209.5; formed H-O in water (O) 496.4, C-O in OC(CCl)CCCCl 402.3; ΔH 618.9 - 898.7 = -279.8 kJ/mol